Conformers, calculated (gas phase, atoms numbered as in the SMILES, hydrogens last, from a machine-learned potential, ±0.1 kcal/mol):

**CC(=O)N[C@]1(NC(=O)c2conn2)C[C@H](S(N)(=O)=O)NN1**

conformer,shape,relative energy (kcal/mol)
1,C1-C2-N4-C5 -174°; C2-N4-C5-N6 -26°; N4-C5-N6-C7 177°; C5-N6-C7-O8 9°; N6-C7-C9-C10 -180°; hydrogen bond N4-H···O19 2.11 Å; hydrogen bond N6-H···O3 1.83 Å; hydrogen bond N20-H···O8 2.27 Å,0.00
2,C1-C2-N4-C5 -169°; C2-N4-C5-N6 -168°; N4-C5-N6-C7 -52°; C5-N6-C7-O8 4°; N6-C7-C9-C10 -179°; hydrogen bond N4-H···O8 2.07 Å; hydrogen bond N20-H···O3 2.10 Å,1.96
3,C1-C2-N4-C5 -176°; C2-N4-C5-N6 66°; N4-C5-N6-C7 -179°; C5-N6-C7-O8 -10°; N6-C7-C9-C10 -180°,2.61
4,C1-C2-N4-C5 -176°; C2-N4-C5-N6 -65°; N4-C5-N6-C7 -66°; C5-N6-C7-O8 -10°; N6-C7-C9-C10 178°; hydrogen bond N21-H···O3 2.16 Å,2.65
5,C1-C2-N4-C5 -170°; C2-N4-C5-N6 -34°; N4-C5-N6-C7 176°; C5-N6-C7-O8 11°; N6-C7-C9-C10 9°; hydrogen bond N4-H···O18 2.05 Å; hydrogen bond N6-H···O3 1.79 Å; hydrogen bond N21-H···O8 2.28 Å,2.87

**CC(=O)N[C@]1(NC(=O)c2conn2)C[C@@H](S(N)(=O)=O)NN1**

conformer,shape,relative energy (kcal/mol)
1,C1-C2-N4-C5 176°; C2-N4-C5-N6 62°; N4-C5-N6-C7 -179°; C5-N6-C7-O8 -9°; N6-C7-C9-C10 -179°; hydrogen bond N17-H···O8 2.06 Å,0.00
2,C1-C2-N4-C5 178°; C2-N4-C5-N6 58°; N4-C5-N6-C7 174°; C5-N6-C7-O8 -9°; N6-C7-C9-C10 180°; hydrogen bond N6-H···O3 2.21 Å; hydrogen bond N17-H···O8 2.00 Å; hydrogen bond N21-H···O8 2.17 Å,0.98
3,C1-C2-N4-C5 -167°; C2-N4-C5-N6 74°; N4-C5-N6-C7 48°; C5-N6-C7-O8 -5°; N6-C7-C9-C10 -179°; hydrogen bond N4-H···O8 2.16 Å; hydrogen bond N6-H···O19 2.02 Å,1.90
4,C1-C2-N4-C5 -178°; C2-N4-C5-N6 60°; N4-C5-N6-C7 63°; C5-N6-C7-O8 12°; N6-C7-C9-C10 -178°; hydrogen bond N21-H···O8 2.13 Å,2.24
5,C1-C2-N4-C5 176°; C2-N4-C5-N6 55°; N4-C5-N6-C7 168°; C5-N6-C7-O8 -12°; N6-C7-C9-C10 -179°; hydrogen bond N6-H···O3 2.10 Å; hydrogen bond N20-H···O8 2.11 Å,2.49

**CC(C)(C)[C@H]1CO[C@H](F)[C@H](NO)SC1**

conformer,shape,relative energy (kcal/mol)
1,C1-C2-C5-C6 167°; C8-C10-N11-O12 57°; C10-N11-O12-H30 125°,0.00
2,C1-C2-C5-C6 48°; C8-C10-N11-O12 -180°; C10-N11-O12-H30 -122°,0.17
3,C1-C2-C5-C6 -173°; C8-C10-N11-O12 172°; C10-N11-O12-H30 -127°,1.12
4,C1-C2-C5-C6 174°; C8-C10-N11-O12 155°; C10-N11-O12-H30 113°,1.45
5,C1-C2-C5-C6 -68°; C8-C10-N11-O12 77°; C10-N11-O12-H30 -127°,1.79

**CC(C)(C)[C@H]1CO[C@@H](F)[C@H](NO)SC1**

conformer,shape,relative energy (kcal/mol)
1,C1-C2-C5-C6 165°; C8-C10-N11-O12 73°; C10-N11-O12-H30 -129°,0.00
2,C1-C2-C5-C6 -74°; C8-C10-N11-O12 179°; C10-N11-O12-H30 42°,0.83
3,C1-C2-C5-C6 47°; C8-C10-N11-O12 -179°; C10-N11-O12-H30 -123°,1.97
4,C1-C2-C5-C6 47°; C8-C10-N11-O12 59°; C10-N11-O12-H30 124°,3.94
5,C1-C2-C5-C6 179°; C8-C10-N11-O12 -50°; C10-N11-O12-H30 -110°,4.16

**CCO[C@H]1CC[C@H](S)N[C@H]1C(=O)Nc1ccncn1**

conformer,shape,relative energy (kcal/mol)
1,C1-C2-O3-C4 179°; C2-O3-C4-C5 158°; C6-C7-S8-H31 -61°; N9-C10-C11-O12 -24°; C10-C11-N13-C14 175°; O3 on C4 equatorial; S8 on C7 equatorial; C11 on C10 axial; hydrogen bond N13-H···O3 1.86 Å,0.00
2,C1-C2-O3-C4 172°; C2-O3-C4-C5 135°; C6-C7-S8-H31 168°; N9-C10-C11-O12 -154°; C10-C11-N13-C14 173°; O3 on C4 axial; S8 on C7 axial; C11 on C10 equatorial,0.33
3,C1-C2-O3-C4 179°; C2-O3-C4-C5 88°; C6-C7-S8-H31 -56°; N9-C10-C11-O12 -162°; C10-C11-N13-C14 173°; O3 on C4 axial; S8 on C7 axial; C11 on C10 equatorial,0.89
4,C1-C2-O3-C4 -79°; C2-O3-C4-C5 132°; C6-C7-S8-H31 -56°; N9-C10-C11-O12 -157°; C10-C11-N13-C14 174°; O3 on C4 axial; S8 on C7 axial; C11 on C10 equatorial,1.82
5,C1-C2-O3-C4 173°; C2-O3-C4-C5 136°; C6-C7-S8-H31 175°; N9-C10-C11-O12 -166°; C10-C11-N13-C14 174°; hydrogen bond N13-H···N9 2.10 Å,5.09

**CCO[C@H]1CC[C@H](S)N[C@@H]1C(=O)Nc1ccncn1**

conformer,shape,relative energy (kcal/mol)
1,C1-C2-O3-C4 175°; C2-O3-C4-C5 90°; C6-C7-S8-H31 -44°; N9-C10-C11-O12 -20°; C10-C11-N13-C14 172°; O3 on C4 equatorial; S8 on C7 equatorial; C11 on C10 equatorial; hydrogen bond N13-H···O3 2.14 Å,0.00
2,C1-C2-O3-C4 81°; C2-O3-C4-C5 80°; C6-C7-S8-H31 -170°; N9-C10-C11-O12 10°; C10-C11-N13-C14 -179°; hydrogen bond N13-H···O3 2.02 Å,0.48
3,C1-C2-O3-C4 178°; C2-O3-C4-C5 103°; C6-C7-S8-H31 -180°; N9-C10-C11-O12 -129°; C10-C11-N13-C14 -179°; O3 on C4 equatorial; S8 on C7 equatorial; C11 on C10 equatorial,0.52
4,C1-C2-O3-C4 175°; C2-O3-C4-C5 76°; C6-C7-S8-H31 -60°; N9-C10-C11-O12 171°; C10-C11-N13-C14 -178°; hydrogen bond N13-H···N9 2.08 Å,1.30
5,C1-C2-O3-C4 -180°; C2-O3-C4-C5 104°; C6-C7-S8-H31 28°; N9-C10-C11-O12 -129°; C10-C11-N13-C14 180°; O3 on C4 equatorial; S8 on C7 equatorial; C11 on C10 equatorial,1.92